## Computed conformers of CC/C=C\C(=O)CS(C)(=O)=O (isolated molecules, atoms numbered as in the SMILES, hydrogens last, ±0.4 kJ/mol)

conformer: shape, ΔE (kJ/mol)
1: C1-C2-C3-C4 -94°; C3-C4-C5-O6 21°; C4-C5-C7-S8 -87°; C5-C7-S8-C9 -64°, 0.00
2: C1-C2-C3-C4 -96°; C3-C4-C5-O6 23°; C4-C5-C7-S8 -88°; C5-C7-S8-C9 -65°, 0.03
3: C1-C2-C3-C4 -132°; C3-C4-C5-O6 -23°; C4-C5-C7-S8 88°; C5-C7-S8-C9 65°, 1.37
4: C1-C2-C3-C4 -88°; C3-C4-C5-O6 4°; C4-C5-C7-S8 82°; C5-C7-S8-C9 62°, 2.26